## Conformers (calculated, gas phase, atoms numbered as in the SMILES, hydrogens last, from a machine-learned potential, ±0.4 kJ/mol)

### O[C@@H]([C@@H]1CCC[C@@H]2CCCC[C@H]21)[C@@]1(Cc2ccco2)COCO1

{"conformer": "1", "shape": "H24-O1-C2-C3 -74°; O1-C2-C3-C4 51°; O1-C2-C13-C14 63°; C2-C13-C14-C15 -174°; C13-C14-C15-C16 80°", "delta_e_kj_per_mol": 0.00}
{"conformer": "2", "shape": "H24-O1-C2-C3 -179°; O1-C2-C3-C4 62°; O1-C2-C13-C14 -176°; C2-C13-C14-C15 -51°; C13-C14-C15-C16 108°", "delta_e_kj_per_mol": 1.04}
{"conformer": "3", "shape": "H24-O1-C2-C3 -177°; O1-C2-C3-C4 64°; O1-C2-C13-C14 -177°; C2-C13-C14-C15 77°; C13-C14-C15-C16 -118°", "delta_e_kj_per_mol": 1.69}
{"conformer": "4", "shape": "H24-O1-C2-C3 -62°; O1-C2-C3-C4 64°; O1-C2-C13-C14 -23°; C2-C13-C14-C15 -65°; C13-C14-C15-C16 -92°", "delta_e_kj_per_mol": 12.07}
{"conformer": "5", "shape": "H24-O1-C2-C3 -180°; O1-C2-C3-C4 63°; O1-C2-C13-C14 179°; C2-C13-C14-C15 -49°; C13-C14-C15-C16 112°", "delta_e_kj_per_mol": 18.09}

### O[C@@H]([C@@H]1CCC[C@H]2CCCC[C@@H]21)[C@]1(Cc2ccco2)COCO1

{"conformer": "1", "shape": "H24-O1-C2-C3 -79°; O1-C2-C3-C4 66°; O1-C2-C13-C14 -170°; C2-C13-C14-C15 -170°; C13-C14-C15-C16 106°; hydrogen bond O1-H···O23 2.19 Å", "delta_e_kj_per_mol": 0.00}
{"conformer": "2", "shape": "H24-O1-C2-C3 -176°; O1-C2-C3-C4 25°; O1-C2-C13-C14 -63°; C2-C13-C14-C15 -177°; C13-C14-C15-C16 106°; hydrogen bond O1-H···O23 2.20 Å", "delta_e_kj_per_mol": 10.10}
{"conformer": "3", "shape": "H24-O1-C2-C3 151°; O1-C2-C3-C4 7°; O1-C2-C13-C14 54°; C2-C13-C14-C15 41°; C13-C14-C15-C16 -114°", "delta_e_kj_per_mol": 13.10}
{"conformer": "4", "shape": "H24-O1-C2-C3 153°; O1-C2-C3-C4 61°; O1-C2-C13-C14 88°; C2-C13-C14-C15 -51°; C13-C14-C15-C16 96°", "delta_e_kj_per_mol": 15.72}
{"conformer": "5", "shape": "H24-O1-C2-C3 -53°; O1-C2-C3-C4 66°; O1-C2-C13-C14 -45°; C2-C13-C14-C15 -178°; C13-C14-C15-C16 -93°", "delta_e_kj_per_mol": 18.62}

### CC(=O)NC/N=C/N

{"conformer": "1", "shape": "C1-C2-N4-C5 171°; C2-N4-C5-N6 -78°; N4-C5-N6-C7 106°; N6-C7-N8-H16 156°", "delta_e_kj_per_mol": 0.00}
{"conformer": "2", "shape": "C1-C2-N4-C5 -172°; C2-N4-C5-N6 81°; N4-C5-N6-C7 -103°; N6-C7-N8-H16 160°", "delta_e_kj_per_mol": 1.18}
{"conformer": "3", "shape": "C1-C2-N4-C5 176°; C2-N4-C5-N6 179°; N4-C5-N6-C7 -130°; N6-C7-N8-H16 -13°", "delta_e_kj_per_mol": 8.12}
{"conformer": "4", "shape": "C1-C2-N4-C5 179°; C2-N4-C5-N6 169°; N4-C5-N6-C7 -124°; N6-C7-N8-H16 159°", "delta_e_kj_per_mol": 8.22}